Snake of single atoms of C, C12, computed

Start (Å):
C 0.02 -0.04 -0.05
C 0.75 1.10 0.10
C 1.81 1.84 0.10
C 2.65 0.91 -0.01
C 3.45 -0.22 -0.05
C 4.09 -1.12 0.02
C 5.26 -1.76 -0.15
C 6.09 -0.64 -0.03
C 6.66 0.33 0.05
C 7.57 1.44 0.07
C 8.61 1.64 0.02
C 9.60 0.56 -0.09

Relaxed: C12
Energy released: 11.4 eV, ±2%

Relaxed positions (Å):
C -2.33 0.03 0.06
C -1.04 0.08 0.05
C 0.25 0.13 0.04
C 1.52 0.19 0.03
C 2.80 0.24 0.02
C 4.07 0.30 0.01
C 5.35 0.36 -0.01
C 6.62 0.42 -0.02
C 7.91 0.48 -0.03
C 9.17 0.54 -0.04
C 10.47 0.60 -0.05
C 11.76 0.67 -0.06

* * *

Stick-man of single atoms of S, S19

Start (Å):
S 1.92 0.03 0.06
S 0.94 1.51 0.00
S -0.97 1.60 -0.02
S -1.93 0.06 -0.02
S -1.00 -1.68 0.07
S 0.95 -1.57 -0.04
S 0.09 -3.76 0.09
S -0.02 -5.58 -0.04
S -0.01 -7.64 0.07
S -4.35 -0.19 0.02
S -3.07 -1.23 -0.02
S 2.73 -3.08 -0.07
S 4.42 -2.67 -0.11
S -3.22 -12.50 -0.02
S -2.34 -11.18 -0.01
S -1.35 -9.66 0.15
S 1.36 -9.69 -0.01
S 2.25 -11.08 -0.09
S 3.08 -12.57 0.07

Relaxed: S8, S4, S3 and 2 S2
Energy released: 28.2 eV, ±2%

Heated to 2200 K, 1.5 ps at each temperature: S4, S3 and 6 S2